**Conformers (computed, isolated molecules, atoms numbered as in the SMILES, hydrogens last, ±0.1 kcal/mol)**

**CC(=O)Nc1c(NN)cnn1CO**

conformer	shape	ΔE (kcal/mol)
1	C1-C2-N4-C5 -169°; C2-N4-C5-C6 126°; C5-C6-N7-N8 -95°; C6-N7-N8-H19 -30°; N10-N11-C12-O13 -84°; hydrogen bond O13-H···O3 1.89 Å	0.00
2	C1-C2-N4-C5 -176°; C2-N4-C5-C6 39°; C5-C6-N7-N8 -164°; C6-N7-N8-H19 -153°; N10-N11-C12-O13 113°; hydrogen bond N7-H···O3 2.01 Å	0.04
3	C1-C2-N4-C5 177°; C2-N4-C5-C6 -41°; C5-C6-N7-N8 166°; C6-N7-N8-H19 81°; N10-N11-C12-O13 -112°; hydrogen bond N7-H···O3 2.05 Å	0.41
4	C1-C2-N4-C5 -166°; C2-N4-C5-C6 119°; C5-C6-N7-N8 -60°; C6-N7-N8-H19 -77°; N10-N11-C12-O13 -83°; hydrogen bond O13-H···O3 1.89 Å	0.83
5	C1-C2-N4-C5 165°; C2-N4-C5-C6 -125°; C5-C6-N7-N8 -52°; C6-N7-N8-H19 163°; N10-N11-C12-O13 -73°	2.12

**CC(=O)Nc1c(NO)ccc2c1CCC2**

conformer	shape	ΔE (kcal/mol)
1	C1-C2-N4-C5 -177°; C2-N4-C5-C6 -54°; C5-C6-N7-O8 174°; C6-N7-O8-H21 120°; hydrogen bond N7-H···O3 1.90 Å	0.00
2	C1-C2-N4-C5 174°; C2-N4-C5-C6 54°; C5-C6-N7-O8 -174°; C6-N7-O8-H21 -121°; hydrogen bond N7-H···O3 1.90 Å	0.02
3	C1-C2-N4-C5 -177°; C2-N4-C5-C6 122°; C5-C6-N7-O8 -168°; C6-N7-O8-H21 -121°	2.10
4	C1-C2-N4-C5 179°; C2-N4-C5-C6 58°; C5-C6-N7-O8 -105°; C6-N7-O8-H21 85°; hydrogen bond O8-H···O3 1.84 Å	2.29
5	C1-C2-N4-C5 -11°; C2-N4-C5-C6 114°; C5-C6-N7-O8 -154°; C6-N7-O8-H21 -123°	2.76

**CC(=O)Nc1c(O)oc(CSc2ncn[nH]2)c1/N=C/n1ncnn1**

conformer	shape	ΔE (kcal/mol)
1	C1-C2-N4-C5 -179°; C2-N4-C5-C6 17°; C5-C6-O7-H29 -12°; O8-C9-C10-S11 141°; C9-C10-S11-C12 -48°; hydrogen bond O7-H···O3 1.69 Å; hydrogen bond N16-H···N21 2.20 Å	0.00
2	C1-C2-N4-C5 179°; C2-N4-C5-C6 21°; C5-C6-O7-H29 -15°; O8-C9-C10-S11 144°; C9-C10-S11-C12 -50°; hydrogen bond O7-H···O3 1.70 Å; hydrogen bond N16-H···N21 2.19 Å	0.02
3	C1-C2-N4-C5 -180°; C2-N4-C5-C6 -8°; C5-C6-O7-H29 6°; O8-C9-C10-S11 102°; C9-C10-S11-C12 -70°; hydrogen bond O7-H···O3 1.67 Å	1.67
4	C1-C2-N4-C5 179°; C2-N4-C5-C6 16°; C5-C6-O7-H29 -12°; O8-C9-C10-S11 66°; C9-C10-S11-C12 -93°; hydrogen bond O7-H···O3 1.68 Å	2.58
5	C1-C2-N4-C5 179°; C2-N4-C5-C6 15°; C5-C6-O7-H29 -11°; O8-C9-C10-S11 69°; C9-C10-S11-C12 167°; hydrogen bond O7-H···O3 1.68 Å	2.86

**CC(=O)Nc1c(P(C)C)[nH]c2c1[C@](N)(CN)CC2**

conformer	shape	ΔE (kcal/mol)
1	C1-C2-N4-C5 -177°; C2-N4-C5-C6 140°; C5-C6-P7-C8 136°; C12-C13-N14-H30 62°; C12-C13-C15-N16 -172°; hydrogen bond N14-H···O3 2.05 Å	0.00
2	C1-C2-N4-C5 175°; C2-N4-C5-C6 -164°; C5-C6-P7-C8 -130°; C12-C13-N14-H30 58°; C12-C13-C15-N16 -172°; hydrogen bond N14-H···O3 2.03 Å	0.26
3	C1-C2-N4-C5 -175°; C2-N4-C5-C6 141°; C5-C6-P7-C8 135°; C12-C13-N14-H30 -178°; C12-C13-C15-N16 -51°; hydrogen bond N14-H···O3 2.09 Å	0.37
4	C1-C2-N4-C5 173°; C2-N4-C5-C6 37°; C5-C6-P7-C8 52°; C12-C13-N14-H30 68°; C12-C13-C15-N16 72°; hydrogen bond N4-H···N16 2.06 Å	1.40
5	C1-C2-N4-C5 -175°; C2-N4-C5-C6 -38°; C5-C6-P7-C8 -55°; C12-C13-N14-H30 178°; C12-C13-C15-N16 -59°	3.16